# Bond strengths (computed, gas phase, 298.15 K, ±2 kJ/mol)

## C#CCCC(=O)CCO

bond	radicals formed	bond dissociation enthalpy (kJ/mol)
C-C	C#C[CH2] + [CH2]C(=O)CCO	306
C-C	C#CCCC([CH2])=O + [CH2]O	348
C-C	C#CC[CH2] + O=[C]CCO	360
C-C	C#CCC[C]=O + [CH2]CO	363
C-H	C#C[CH]CC(=O)CCO + hydrogen atom ([H])	375
C-H	C#CC[CH]C(=O)CCO + hydrogen atom ([H])	389
C-H	C#CCCC(=O)[CH]CO + hydrogen atom ([H])	393
C-H	C#CCCC(=O)C[CH]O + hydrogen atom ([H])	396
C-O	C#CCCC(=O)C[CH2] + hydroxyl radical ([OH])	402
O-H	C#CCCC(=O)CC[O] + hydrogen atom ([H])	451
C-C	[C]#C + [CH2]CC(=O)CCO	524
C-H	[C]#CCCC(=O)CCO + hydrogen atom ([H])	558

## C#CCCC(=O)CCc1ccccc1

bond	radicals formed	bond dissociation enthalpy (kJ/mol)
C-C	C#CCCC([CH2])=O + benzyl radical ([CH2]c1ccccc1)	304
C-C	C#C[CH2] + [CH2]C(=O)CCc1ccccc1	309
C-C	C#CC[CH2] + O=[C]CCc1ccccc1	357
C-C	C#CCC[C]=O + [CH2]Cc1ccccc1	358
C-H	C#CCCC(=O)C[CH]c1ccccc1 + hydrogen atom ([H])	372
C-H	C#C[CH]CC(=O)CCc1ccccc1 + hydrogen atom ([H])	375
C-H	C#CCCC(=O)[CH]Cc1ccccc1 + hydrogen atom ([H])	385
C-H	C#CC[CH]C(=O)CCc1ccccc1 + hydrogen atom ([H])	389
C-C	C#CCCC(=O)C[CH2] + phenyl radical ([c]1ccccc1)	433
C-H	C#CCCC(=O)CCc1c[c]ccc1 + hydrogen atom ([H])	471
C-H	C#CCCC(=O)CCc1cc[c]cc1 + hydrogen atom ([H])	473
C-H	C#CCCC(=O)CCc1[c]cccc1 + hydrogen atom ([H])	473
C-C	[C]#C + [CH2]CC(=O)CCc1ccccc1	525
C-H	[C]#CCCC(=O)CCc1ccccc1 + hydrogen atom ([H])	557

## C#CCCC(=O)Cc1ccc(OC)cc1

bond	radicals formed	bond dissociation enthalpy (kJ/mol)
C-O	C#CCCC(=O)Cc1ccc([O])cc1 + methyl radical ([CH3])	271
C-C	C#CCC[C]=O + [CH2]c1ccc(OC)cc1	301
C-C	C#C[CH2] + [CH2]C(=O)Cc1ccc(OC)cc1	308
C-H	C#CCCC(=O)[CH]c1ccc(OC)cc1 + hydrogen atom ([H])	345
C-C	C#CC[CH2] + COc1ccc(C[C]=O)cc1	358
C-H	C#C[CH]CC(=O)Cc1ccc(OC)cc1 + hydrogen atom ([H])	375
C-H	C#CC[CH]C(=O)Cc1ccc(OC)cc1 + hydrogen atom ([H])	390
C-H	C#CCCC(=O)Cc1ccc(O[CH2])cc1 + hydrogen atom ([H])	409
C-C	C#CCCC([CH2])=O + COc1cc[c]cc1	410
C-O	C#CCCC(=O)Cc1cc[c]cc1 + methoxy radical (C[O])	427
C-H	C#CCCC(=O)Cc1[c]cc(OC)cc1 + hydrogen atom ([H])	470
C-H	C#CCCC(=O)Cc1c[c]c(OC)cc1 + hydrogen atom ([H])	471
C-C	[C]#C + [CH2]CC(=O)Cc1ccc(OC)cc1	524
C-H	[C]#CCCC(=O)Cc1ccc(OC)cc1 + hydrogen atom ([H])	557

## C=C(C)CC(=O)CCC

bond	radicals formed	bond dissociation enthalpy (kJ/mol)
C-C	[CH2]C(=C)C + CCC[C]=O	296
C-C	[CH2]C(=O)CC(=C)C + ethyl radical ([CH2]C)	350
C-H	C=C(C)[CH]C(=O)CCC + hydrogen atom ([H])	351
C-C	C=C(C)C[C]=O + [CH2]CC	352
C-H	[CH2]C(=C)CC(=O)CCC + hydrogen atom ([H])	371
C-C	[CH2]CC(=O)CC(=C)C + methyl radical ([CH3])	375
C-H	C=C(C)CC(=O)[CH]CC + hydrogen atom ([H])	384
C-C	C=[C]C + [CH2]C(=O)CCC	389
C-H	C=C(C)CC(=O)C[CH]C + hydrogen atom ([H])	414
C-C	C=[C]CC(=O)CCC + methyl radical ([CH3])	419
C-H	[CH2]CCC(=O)CC(=C)C + hydrogen atom ([H])	425
C-H	[CH]=C(C)CC(=O)CCC + hydrogen atom ([H])	469

## C=C(C)CC(=O)CCCO

bond	radicals formed	bond dissociation enthalpy (kJ/mol)
C-C	[CH2]C(=C)C + O=[C]CCCO	297
C-H	C=C(C)[CH]C(=O)CCCO + hydrogen atom ([H])	351
C-C	C=C(C)C[C]=O + [CH2]CCO	356
C-C	[CH2]C(=O)CC(=C)C + [CH2]CO	356
C-C	[CH2]CC(=O)CC(=C)C + [CH2]O	366
C-H	[CH2]C(=C)CC(=O)CCCO + hydrogen atom ([H])	372
C-H	C=C(C)CC(=O)[CH]CCO + hydrogen atom ([H])	381
C-H	C=C(C)CC(=O)CC[CH]O + hydrogen atom ([H])	387
C-C	C=[C]C + [CH2]C(=O)CCCO	391
C-O	[CH2]CCC(=O)CC(=C)C + hydroxyl radical ([OH])	398
C-H	C=C(C)CC(=O)C[CH]CO + hydrogen atom ([H])	411
C-C	C=[C]CC(=O)CCCO + methyl radical ([CH3])	413
O-H	C=C(C)CC(=O)CCC[O] + hydrogen atom ([H])	438
C-H	[CH]=C(C)CC(=O)CCCO + hydrogen atom ([H])	469

## C=C(C)CC(=O)COC(F)(F)F

bond	radicals formed	bond dissociation enthalpy (kJ/mol)
C-C	[CH2]C(=C)C + O=[C]COC(F)(F)F	303
C-C	C=C(C)C[C]=O + [CH2]OC(F)(F)F	341
C-H	C=C(C)[CH]C(=O)COC(F)(F)F + hydrogen atom ([H])	343
C-H	[CH2]C(=C)CC(=O)COC(F)(F)F + hydrogen atom ([H])	371
C-H	C=C(C)CC(=O)[CH]OC(F)(F)F + hydrogen atom ([H])	376
C-O	[CH2]C(=O)CC(=C)C + [O]C(F)(F)F	376
C-C	C=[C]C + [CH2]C(=O)COC(F)(F)F	384
C-C	C=[C]CC(=O)COC(F)(F)F + methyl radical ([CH3])	421
C-O	C=C(C)CC(=O)C[O] + F[C](F)F	429
C-H	[CH]=C(C)CC(=O)COC(F)(F)F + hydrogen atom ([H])	470
C-F	C=C(C)CC(=O)CO[C](F)F + fluorine atom ([F])	536